Bonds broken and formed, computed (gas phase, 298.15 K, bond dissociation enthalpies in kJ/mol, ±2 kJ/mol)

FC(F)(F)CSCCl + bromine, BrBr -> hydrogen bromide, Br + FC(F)(F)CSC(Cl)Br
Broken: H-C in FC(F)(F)CSCCl 393, Br-Br in bromine, BrBr 192
Formed: H-Br in hydrogen bromide, Br 365, C-Br in FC(F)(F)CSC(Cl)Br 244
ΔH = 585 - 609 = -24 kJ/mol